**Enthalpies of isomers (computed, gas phase, 298.15 K)**

C3H8SSi (±0.007 eV):

isomer	relative enthalpy (eV)
C/C(S)=C/[SiH3]	0.000
C/C(S)=C\[SiH3]	0.007

C10H9N5S (±0.011 eV):

isomer	relative enthalpy (eV)
C(=N\c1nnsn1)/c1cccc2c1CCN2	0.000
C(=N/c1nnsn1)/c1cccc2c1CCN2	0.247

C16H18N2O3 (±0.013 eV):

isomer	relative enthalpy (eV)
C(=C(/CO[C@H]1CCCOC1)c1ccccc1)/c1ncon1	0.000
C(=C(\CO[C@H]1CCCOC1)c1ccccc1)/c1ncon1	0.112

C12H18 (±0.01 eV):

isomer	relative enthalpy (eV)
CC/C=C/C=C/C=C/C1CCC1	0.000
CC/C=C/C=C/C=C\C1CCC1	0.054
CC/C=C/C=C\C=C\C1CCC1	0.060
CC/C=C/C=C\C=C/C1CCC1	0.123